Conformers (computed, gas phase, atoms numbered as in the SMILES, hydrogens last, from a machine-learned potential, ±0.4 kJ/mol)

CN[C@H]1C[C@@H]2CCCSC[C@@H]2CN1

conformer: shape | relative energy (kJ/mol)
1: C1-N2-C3-C4 165°; N2 on C3 equatorial; C6 on C5 axial; C10 on C11 equatorial | 0.00
2: C1-N2-C3-C4 172°; N2 on C3 axial; C6 on C5 equatorial; C10 on C11 axial | 1.05
3: C1-N2-C3-C4 72°; N2 on C3 axial; C6 on C5 equatorial; C10 on C11 axial | 6.12
4: C1-N2-C3-C4 171°; N2 on C3 axial; C6 on C5 equatorial; C10 on C11 axial | 6.98
5: C1-N2-C3-C4 -63°; N2 on C3 equatorial; C6 on C5 axial; C10 on C11 equatorial | 8.13

COCN(C)c1sc2ccncc2c1NO

1: C1-O2-C3-N4 -179°; O2-C3-N4-C5 65°; C3-N4-C6-S7 -153°; C13-C14-N15-O16 91°; C14-N15-O16-H29 -122°; hydrogen bond N15-H···O2 1.98 Å | 0.00
2: C1-O2-C3-N4 69°; O2-C3-N4-C5 68°; C3-N4-C6-S7 -97°; C13-C14-N15-O16 86°; C14-N15-O16-H29 -124° | 2.43
3: C1-O2-C3-N4 99°; O2-C3-N4-C5 63°; C3-N4-C6-S7 97°; C13-C14-N15-O16 54°; C14-N15-O16-H29 -132° | 5.38
4: C1-O2-C3-N4 -64°; O2-C3-N4-C5 116°; C3-N4-C6-S7 -120°; C13-C14-N15-O16 -70°; C14-N15-O16-H29 127°; hydrogen bond N15-H···O2 2.04 Å | 7.97

C#CSc1nnccc1C(N)=O

1: C2-S3-C4-N5 -138°; C8-C9-C10-N11 -136°; C9-C10-N11-H16 -21° | 0.00
2: C2-S3-C4-N5 6°; C8-C9-C10-N11 -149°; C9-C10-N11-H16 6° | 1.58
3: C2-S3-C4-N5 -102°; C8-C9-C10-N11 134°; C9-C10-N11-H16 9° | 5.71

17
C#CSc1nnccc1C(N)=O conformer 1, 0.00 kJ/mol
C 2.1356 2.4522 -0.2318
C 0.9395 2.3200 -0.3423
S -0.7353 2.2061 -0.4944
C -0.9266 0.4506 -0.7348
N -1.8177 0.1952 -1.6891
N -2.0959 -1.0603 -2.0248
C -1.4120 -2.0438 -1.4466
C -0.4795 -1.8369 -0.4361
C -0.2513 -0.5436 -0.0115
C 0.6628 -0.3708 1.1747
N 0.2592 0.5169 2.1142
O 1.6341 -1.0892 1.3008
H 3.1891 2.5568 -0.1469
H -1.6484 -3.0363 -1.8023
H 0.0407 -2.6566 0.0383
H -0.4069 1.2319 1.8793
H 0.9126 0.7077 2.8535

17
C#CSc1nnccc1C(N)=O conformer 2, 1.58 kJ/mol
C 1.8444 2.0886 -3.1225
C 1.0379 1.3971 -2.5490
S -0.1715 0.4115 -1.9264
C 0.2286 0.3999 -0.1929
N 1.2186 1.2013 0.1850
N 1.5520 1.2971 1.4687
C 0.8565 0.6137 2.3710
C -0.1929 -0.2356 2.0372
C -0.5183 -0.3851 0.7060
C -1.6407 -1.3395 0.3944
N -1.5775 -2.0022 -0.7831
O -2.5350 -1.5066 1.2000
H 2.5638 2.7047 -3.6023
H 1.1674 0.7565 3.3955
H -0.7515 -0.7800 2.7844
H -0.7849 -1.9444 -1.3953
H -2.2971 -2.6770 -0.9705

17
C#CSc1nnccc1C(N)=O conformer 3, 5.71 kJ/mol
C -0.2963 -0.0800 3.4085
C -1.0189 0.0103 2.4415
S -2.0492 0.0619 1.1090
C -0.9155 0.7282 -0.1047
N -1.1073 2.0267 -0.3362
N -0.3844 2.6533 -1.2571
C 0.5047 1.9565 -1.9624
C 0.7219 0.5959 -1.7924
C 0.0022 -0.0613 -0.8125
C 0.2307 -1.5478 -0.6922
N 0.4096 -2.0504 0.5452
O 0.3149 -2.2120 -1.7083
H 0.3228 -0.1062 4.2714
H 1.0500 2.5273 -2.7003
H 1.4189 0.0487 -2.4102
H 0.2717 -1.5060 1.3789
H 0.5242 -3.0451 0.6218